Geometry (calculated, isolated molecules, Å, at the energy minimum)

C=COCC(=C)N, C5H9NO:

16
C5H9NO
C -1.0918 2.2335 -0.5682
H -0.0666 1.4071 -2.8073
H 0.9195 -1.0102 2.3637
H 1.1483 0.3658 0.5310
N 0.3354 0.9224 -2.0219
H 0.4297 -0.0639 -2.2058
C -0.2987 1.1841 -0.8093
C 0.2375 -2.0809 0.6556
H -0.5132 0.4104 1.1710
C 0.7319 -1.9588 1.8879
H 0.9554 -2.8579 2.4388
C 0.0909 0.2371 0.2800
H -1.4962 2.3935 0.4183
O -0.1092 -1.0889 -0.1983
H -1.3293 2.9521 -1.3396
H 0.0562 -3.0454 0.2039

Rotational constants (GHz): 6.668, 1.421, 1.251

CC(=O)NC(=O)CC(=O)Br, C5H6BrNO3:

16
C5H6BrNO3
C 1.0223 -0.0710 -1.1190
O 0.6498 -2.2148 0.6734
H -2.9226 1.1516 0.9090
H 2.8960 -0.4032 -0.2108
C 1.8755 -0.2139 0.1189
C -1.0129 0.5694 0.2027
H -2.9620 -0.0611 -0.3855
H -0.8137 0.3155 -1.8373
Br 2.4034 -1.4520 2.6541
C -2.4731 0.8447 -0.0281
H -2.6090 1.6226 -0.7779
N -0.3112 0.2911 -0.9637
O -0.4942 0.5793 1.2951
C 1.4363 -1.3815 0.9631
H 1.8529 0.6807 0.7345
O 1.4624 -0.2573 -2.2283

Rotational constants (GHz): 1.601, 0.528, 0.439

O/N=C\c1nnncc1F, C4H3FN4O:

13
C4H3FN4O
H 2.0998 1.0406 -0.5011
C 0.2167 0.0433 -0.0576
C -0.4924 1.1957 0.2595
N -2.3902 -0.1440 0.6647
N -1.6978 -1.2185 0.3643
N 2.3875 -0.9134 -0.7706
O 1.8861 -2.1697 -0.7479
H 0.9425 -2.1371 -0.4748
H -2.4227 1.9128 0.8756
F 0.0889 2.3859 0.2135
N -0.4285 -1.1336 0.0115
C -1.8080 1.0626 0.6184
C 1.6181 0.0755 -0.4554

Rotational constants (GHz): 2.310, 1.160, 0.772

O=[N+]([O-])c1ccncc1/N=N/c1cccc2c1SC2, C12H8N4O2S:

27
C12H8N4O2S
H -4.0423 -2.3714 2.4990
N -0.7330 0.8314 -0.1893
N 2.6980 -0.6277 -1.6705
S 0.2769 -2.2243 1.2548
H 4.2650 1.2968 -2.6013
C 1.3185 1.2989 -0.9308
C 3.1003 3.0367 -2.0556
N 2.0214 3.5423 -1.4487
C -3.7869 -0.5243 1.3995
H -4.8196 -0.2271 1.5096
C -1.1522 -1.2379 1.0956
H -1.2569 -4.1345 1.6808
H 0.3156 3.1034 -0.3702
C 2.4588 0.8133 -1.5577
C -1.0599 -3.1724 2.1464
O 1.7477 -1.3309 -1.9674
C -2.0238 -2.0671 1.7924
C -2.9153 0.3028 0.7007
C -3.3530 -1.7357 1.9613
C 3.3768 1.6780 -2.1216
N 0.4517 0.4117 -0.2541
C 1.1664 2.6894 -0.8935
C -1.5661 -0.0372 0.5328
H -0.8447 -3.2884 3.2053
H 3.7757 3.7521 -2.5037
O 3.8445 -1.0092 -1.4838
H -3.2635 1.2312 0.2699

Rotational constants (GHz): 0.697, 0.224, 0.178

N#CC/C(O)=C\C(=O)CCl, C6H6ClNO2:

16
C6H6ClNO2
H -1.9674 0.5217 -0.1860
H 1.7598 -0.1922 -0.7501
H -1.6640 -0.8491 0.8329
N -3.3156 -1.9526 -1.6446
H -0.9406 -1.8141 -2.1530
C -0.2738 -0.6483 -0.7897
C -1.6662 -0.5241 -0.2060
H 1.8734 1.9162 2.3309
C 2.0163 1.5342 1.3269
C 0.7345 0.8476 0.8847
O -0.1055 -1.4187 -1.8738
Cl 3.4275 0.4511 1.3336
C -2.6320 -1.3067 -0.9716
O -0.2920 1.1087 1.4944
C 0.8052 -0.0265 -0.2747
H 2.2405 2.3530 0.6461

Rotational constants (GHz): 2.933, 0.489, 0.431